Relaxed molecules: calculated positions (Å); atoms in the order of the SMILES, hydrogens last

CCN(C)N=O

C1: at (-1.560, 0.638, -0.499)
C2: at (-0.344, 0.954, 0.355)
N3: at (0.763, 0.055, 0.101)
C4: at (0.722, -1.351, 0.445)
N5: at (1.787, 0.545, -0.577)
O6: at (2.659, -0.277, -0.840)
H7: at (-1.314, 0.720, -1.555)
H8: at (-1.926, -0.371, -0.308)
H9: at (-2.366, 1.335, -0.274)
H10: at (-0.595, 0.904, 1.416)
H11: at (0.030, 1.953, 0.142)
H12: at (1.629, -1.621, 0.982)
H13: at (0.669, -1.965, -0.453)
H14: at (-0.153, -1.521, 1.066)

Bonds of each atom but hydrogen, with their lengths:
C1: C2 1.519, H7 1.087, H8 1.090, H9 1.089
C2: C1 1.519, N3 1.449, H10 1.091, H11 1.088
N3: C2 1.449, C4 1.448, N5 1.322
C4: N3 1.448, H12 1.088, H13 1.089, H14 1.086
N5: N3 1.322, O6 1.227
O6: N5 1.227

Angles: C1–C2–N3 113°, C2–N3–C4 123°, C2–N3–N5 117°, C4–N3–N5 120°, N3–N5–O6 114°

CC(C)[C@H]1N[C@@H]1[C@@H]1CO1

C1: at (-1.018, 2.483, -0.474)
C2: at (-0.068, 1.565, 0.284)
C3: at (-0.264, 1.682, 1.791)
C4: at (-0.252, 0.141, -0.159)
N5: at (0.403, -0.245, -1.421)
C6: at (0.864, -0.824, -0.154)
C7: at (0.595, -2.266, 0.117)
C8: at (0.800, -3.285, -0.910)
O9: at (-0.518, -2.824, -0.580)
H10: at (-2.056, 2.237, -0.240)
H11: at (-0.852, 3.526, -0.204)
H12: at (-0.875, 2.378, -1.550)
H13: at (0.959, 1.845, 0.035)
H14: at (-1.274, 1.375, 2.072)
H15: at (-0.125, 2.709, 2.123)
H16: at (0.441, 1.050, 2.331)
H17: at (-1.238, -0.283, 0.010)
H18: at (-0.185, -0.936, -1.879)
H19: at (1.840, -0.478, 0.165)
H20: at (0.663, -2.570, 1.156)
H21: at (1.154, -2.976, -1.886)
H22: at (1.007, -4.307, -0.623)

Bonds of each atom but hydrogen, with their lengths:
C1: C2 1.523, H10 1.092, H11 1.090, H12 1.091
C2: C1 1.523, C3 1.524, C4 1.503, H13 1.093
C3: C2 1.524, H14 1.092, H15 1.088, H16 1.090
C4: C2 1.503, N5 1.473, C6 1.475, H17 1.087
N5: C4 1.473, C6 1.467, H18 1.016
C6: C4 1.475, N5 1.467, C7 1.492, H19 1.084
C7: C6 1.492, C8 1.461, O9 1.427, H20 1.085
C8: C7 1.461, O9 1.435, H21 1.083, H22 1.082
O9: C7 1.427, C8 1.435

Angles: C1–C2–C3 111°, C1–C2–C4 110°, C3–C2–C4 110°, C2–C4–N5 117°, C2–C4–C6 122°, N5–C4–C6 60°, C4–N5–C6 60°, C4–C6–N5 60°, C4–C6–C7 120°, N5–C6–C7 119°, C6–C7–C8 121°, C6–C7–O9 115°, C8–C7–O9 60°, C7–C8–O9 59°, C7–O9–C8 61°

O=C(/C=C/c1cccs1)CC(F)F

O1: at (-0.156, 1.971, 1.535)
C2: at (-0.675, 1.571, 0.510)
C3: at (-0.317, 0.283, -0.116)
C4: at (0.594, -0.518, 0.460)
C5: at (1.044, -1.797, -0.031)
C6: at (1.947, -2.630, 0.588)
C7: at (2.191, -3.822, -0.137)
C8: at (1.472, -3.875, -1.299)
S9: at (0.498, -2.486, -1.515)
C10: at (-1.770, 2.364, -0.176)
C11: at (-1.843, 3.782, 0.318)
F12: at (-0.809, 4.497, -0.197)
F13: at (-2.989, 4.362, -0.130)
H14: at (-0.811, 0.010, -1.041)
H15: at (1.041, -0.178, 1.388)
H16: at (2.409, -2.383, 1.532)
H17: at (2.866, -4.600, 0.181)
H18: at (1.465, -4.657, -2.040)
H19: at (-2.723, 1.868, 0.025)
H20: at (-1.627, 2.367, -1.256)
H21: at (-1.808, 3.871, 1.400)

Bonds of each atom but hydrogen, with their lengths:
O1: C2 1.217
C2: O1 1.217, C3 1.476, C10 1.516
C3: C2 1.476, C4 1.343, H14 1.084
C4: C3 1.343, C5 1.442, H15 1.085
C5: C4 1.442, C6 1.376, S9 1.725
C6: C5 1.376, C7 1.416, H16 1.080
C7: C6 1.416, C8 1.367, H17 1.078
C8: C7 1.367, S9 1.710, H18 1.077
S9: C5 1.725, C8 1.710
C10: C2 1.516, C11 1.503, H19 1.093, H20 1.089
C11: C10 1.503, F12 1.359, F13 1.360, H21 1.086
F12: C11 1.359
F13: C11 1.360

Angles: O1–C2–C3 123°, O1–C2–C10 121°, C3–C2–C10 116°, C2–C3–C4 120°, C3–C4–C5 126°, C4–C5–C6 126°, C4–C5–S9 123°, C6–C5–S9 111°, C5–C6–C7 113°, C6–C7–C8 112°, C7–C8–S9 112°, C5–S9–C8 92°, C2–C10–C11 112°, C10–C11–F12 110°, C10–C11–F13 110°, F12–C11–F13 107°

C3=C4 E: C2 and C5 on opposite sides